## Computed electron affinities of radicals (isolated molecules, 298.15 K, from a machine-learned potential, ±2 kJ/mol)

{"radical": "CC(C)(C)C[C](N)C#N", "anion": "CC(C)(C)C[C-](N)C#N", "electron_affinity_kj_per_mol": 93.6}
{"radical": "CC#CC[C](N)C#N", "anion": "CC#CC[C-](N)C#N", "electron_affinity_kj_per_mol": 95.3}
{"radical": "CC(C)C(C)([NH])C#N", "anion": "CC(C)C(C)([NH-])C#N", "electron_affinity_kj_per_mol": 163.7}
{"radical": "CC(C)(C)C(C)([NH])C#N", "anion": "CC(C)(C)C(C)([NH-])C#N", "electron_affinity_kj_per_mol": 166.2}
{"radical": "CC#CCC([NH])C#N", "anion": "CC#CCC([NH-])C#N", "electron_affinity_kj_per_mol": 171.5}
{"radical": "CC(C)(C)CC([NH])C#N", "anion": "CC(C)(C)CC([NH-])C#N", "electron_affinity_kj_per_mol": 172.1}
{"radical": "CC(=O)OCC([NH])C#N", "anion": "CC(=O)OCC([NH-])C#N", "electron_affinity_kj_per_mol": 185.5}
{"radical": "CC(=O)CC(C)([NH])C#N", "anion": "CC(=O)CC(C)([NH-])C#N", "electron_affinity_kj_per_mol": 199.7}
{"radical": "[CH2]C(=O)NC(C)(N)C#N", "anion": "[CH2-]C(=O)NC(C)(N)C#N", "electron_affinity_kj_per_mol": 202.6}
{"radical": "CC(=O)C(C)([NH])C#N", "anion": "CC(=O)C(C)([NH-])C#N", "electron_affinity_kj_per_mol": 208.0}
{"radical": "CC(=O)NC(C)([NH])C#N", "anion": "CC(=O)NC(C)([NH-])C#N", "electron_affinity_kj_per_mol": 221.2}
{"radical": "[CH2]C(=O)OCC(N)C#N", "anion": "[CH2-]C(=O)OCC(N)C#N", "electron_affinity_kj_per_mol": 225.7}
{"radical": "[CH2]C(=O)CC(C)(N)C#N", "anion": "[CH2-]C(=O)CC(C)(N)C#N", "electron_affinity_kj_per_mol": 240.6}
{"radical": "CC(=O)[CH]C(C)(N)C#N", "anion": "CC(=O)[CH-]C(C)(N)C#N", "electron_affinity_kj_per_mol": 249.4}
{"radical": "[CH2]C(=O)C(C)(N)C#N", "anion": "[CH2-]C(=O)C(C)(N)C#N", "electron_affinity_kj_per_mol": 253.2}
{"radical": "CC(=O)[N]C(C)(N)C#N", "anion": "CC(=O)[N-]C(C)(N)C#N", "electron_affinity_kj_per_mol": 329.4}